# Bond lengths and angles, calculated (gas phase, atoms numbered as in the SMILES, hydrogens last)

## CC(C)(C)c1cc(OC(F)(F)F)ccc1C(=O)O

bond	length (Å)
C1-C2	1.532
C2-C3	1.534
C2-C4	1.535
C2-C5	1.534
C5:C6	1.397
C6:C7	1.384
C7-O8	1.400
O8-C9	1.348
C9-F10	1.334
C9-F11	1.334
C9-F12	1.319
C7:C13	1.379
C13:C14	1.386
C14:C15	1.397
C15-C16	1.493
C16=O17	1.204
C16-O18	1.350
C15:C5	1.411

angle	value (degrees)
C1-C2-C3	106.5
C1-C2-C4	107.3
C1-C2-C5	111.2
C3-C2-C4	110.7
C3-C2-C5	111.0
C4-C2-C5	110.0
C2-C5-C6	119.1
C2-C5-C15	124.7
C6-C5-C15	116.2
C5-C6-C7	121.7
C6-C7-O8	118.4
C6-C7-C13	122.2
O8-C7-C13	119.3
C7-O8-C9	115.9

## C=C[C@H](C)CCOC(C)=O

bond	length (Å)
C1=C2	1.332
C2-C3	1.499
C3-C4	1.527
C3-C5	1.532
C5-C6	1.510
C6-O7	1.439
O7-C8	1.344
C8-C9	1.500
C8=O10	1.204

angle	value (degrees)
C1-C2-C3	124.8
C2-C3-C4	110.5
C2-C3-C5	110.9
C4-C3-C5	110.0
C3-C5-C6	114.0
C5-C6-O7	107.4
C6-O7-C8	115.0
O7-C8-C9	111.0
O7-C8-O10	123.5
C9-C8-O10	125.5

## O/C=C/C=C/Cc1ccccc1

bond	length (Å)
O1-C2	1.359
C2=C3	1.338
C3-C4	1.450
C4=C5	1.339
C5-C6	1.505
C6-C7	1.503
C7:C8	1.394
C8:C9	1.391
C9:C10	1.391
C10:C11	1.391
C11:C12	1.391
C12:C7	1.394

angle	value (degrees)
O1-C2-C3	126.2
C2-C3-C4	122.2
C3-C4-C5	123.9
C4-C5-C6	125.6
C5-C6-C7	114.2
C6-C7-C8	120.7
C6-C7-C12	120.6
C8-C7-C12	118.6
C7-C8-C9	120.8
C8-C9-C10	120.1
C9-C10-C11	119.6
C10-C11-C12	120.1
C11-C12-C7	120.8

## N#Cc1ccc(/C=C(/O)CC=O)cc1

bond	length (Å)
N1#C2	1.158
C2-C3	1.433
C3:C4	1.397
C4:C5	1.384
C5:C6	1.401
C6-C7	1.466
C7=C8	1.342
C8-O9	1.359
C8-C10	1.502
C10-C11	1.507
C11=O12	1.211
C6:C13	1.400
C13:C14	1.387
C14:C3	1.395

angle	value (degrees)
N1-C2-C3	179.7
C2-C3-C4	120.1
C2-C3-C14	120.1
C4-C3-C14	119.8
C3-C4-C5	119.8
C4-C5-C6	121.3
C5-C6-C7	119.0
C5-C6-C13	118.1
C7-C6-C13	122.9
C6-C7-C8	126.9
C7-C8-O9	118.6
C7-C8-C10	125.1
O9-C8-C10	116.3
C8-C10-C11	115.4

## CC(=O)CC[C@H](N)CC(=O)O

bond	length (Å)
C1-C2	1.501
C2=O3	1.215
C2-C4	1.514
C4-C5	1.525
C5-C6	1.531
C6-N7	1.475
C6-C8	1.534
C8-C9	1.521
C9=O10	1.203
C9-O11	1.337

angle	value (degrees)
C1-C2-O3	122.2
C1-C2-C4	116.0
O3-C2-C4	121.7
C2-C4-C5	115.3
C4-C5-C6	118.1
C5-C6-N7	112.0
C5-C6-C8	113.7
N7-C6-C8	108.9
C6-C8-C9	116.3
C8-C9-O10	122.7
C8-C9-O11	115.6
O10-C9-O11	121.7